Conformers of C=C(C)C1=CC(=O)OC1=O (computed, gas phase, atoms numbered as in the SMILES, hydrogens last, ±0.1 kcal/mol):

conformer,shape,relative energy (kcal/mol)
1,C1-C2-C4-C5 -180°,0.00
2,C1-C2-C4-C5 -35°,2.52